**Conformers of [N-]=[N+]=NC(=O)CC(=O)NCC=O (calculated, isolated molecules, atoms numbered as in the SMILES, hydrogens last, machine-learned potential, ±0.1 kcal/mol)**

conformer: shape | energy above the lowest (kcal/mol)
1: N2-N3-C4-O5 -1°; N3-C4-C6-C7 142°; C4-C6-C7-O8 -152°; C6-C7-N9-C10 179°; C7-N9-C10-C11 177°; hydrogen bond N9-H···O5 2.04 Å | 0.00
2: N2-N3-C4-O5 1°; N3-C4-C6-C7 128°; C4-C6-C7-O8 -139°; C6-C7-N9-C10 -168°; C7-N9-C10-C11 74°; hydrogen bond N9-H···O5 2.02 Å | 0.34
3: N2-N3-C4-O5 0°; N3-C4-C6-C7 142°; C4-C6-C7-O8 -147°; C6-C7-N9-C10 -170°; C7-N9-C10-C11 75°; hydrogen bond N9-H···O5 1.98 Å | 0.35
4: N2-N3-C4-O5 -1°; N3-C4-C6-C7 153°; C4-C6-C7-O8 -158°; C6-C7-N9-C10 -179°; C7-N9-C10-C11 -66°; hydrogen bond N9-H···O5 1.97 Å | 1.16